## Acidities (calculated, isolated molecules, 298.15 K, from a machine-learned potential, ±1.9 kJ/mol)

### NC(S)C(=O)OCS

ion formed: atom | deprotonation enthalpy (kJ/mol)
NC(S)C(=O)OC[S-]: S | 1411
NC([S-])C(=O)OCS: S | 1414
N[C-](S)C(=O)OCS: C | 1496

### CC(C)C(C)CCCN

CC(C)C(C)CCC[NH-]: N | 1654

### CCC(=O)COC

C[CH-]C(=O)COC: C | 1527
CCC(=O)[CH-]OC: C | 1528